## Bond dissociation enthalpies, computed (gas phase, 298.15 K, some bonds left out, machine-learned potential, ±0.02 eV)

### CSC1CCNC1

bond,radicals formed,bond dissociation enthalpy (eV)
C-S,[CH3] (methyl radical) + [S]C1CCNC1,3.151
C-S,C[S] + [CH]1CCNC1,3.063
C-H,[CH2]SC1CCNC1 + [H] (hydrogen atom),4.009
C-H,CS[C]1CCNC1 + [H] (hydrogen atom),3.950
C-H,CSC1[CH]CNC1 + [H] (hydrogen atom),4.162
C-H,CSC1C[CH]NC1 + [H] (hydrogen atom),3.950
N-H,CSC1CC[N]C1 + [H] (hydrogen atom),3.990
C-H,CSC1[CH]NCC1 + [H] (hydrogen atom),3.883

### C1=CC(c2cccs2)C=CN1

bond,radicals formed,bond dissociation enthalpy (eV)
C-C,[CH]1C=CNC=C1 + [c]1cccs1,3.465
C-H,[C]1=CC(c2cccs2)C=CN1 + [H] (hydrogen atom),4.845
C-H,[C]1=CNC=CC1c1cccs1 + [H] (hydrogen atom),4.931
C-H,C1=C[C](c2cccs2)C=CN1 + [H] (hydrogen atom),2.755
C-H,[c]1ccsc1C1C=CNC=C1 + [H] (hydrogen atom),4.998
C-H,[c]1csc(C2C=CNC=C2)c1 + [H] (hydrogen atom),4.980
C-H,[c]1ccc(C2C=CNC=C2)s1 + [H] (hydrogen atom),5.078
N-H,C1=CC(c2cccs2)C=C[N]1 + [H] (hydrogen atom),3.568

### CS(=O)(=O)C(O)C(=O)OCC1CC1

bond,radicals formed,bond dissociation enthalpy (eV)
C-S,[CH3] (methyl radical) + O=C(OCC1CC1)C(O)[S](=O)=O,3.077
C-S,C[S](=O)=O + O=C([CH]O)OCC1CC1,2.345
C-O,CS(=O)(=O)[CH]C(=O)OCC1CC1 + [OH] (hydroxyl radical),4.091
C-C,CS(=O)(=O)[CH]O + O=[C]OCC1CC1,3.683
C-O,CS(=O)(=O)C(O)[C]=O + [O]CC1CC1,4.501
C-O,CS(=O)(=O)C(O)C([O])=O + [CH2]C1CC1,4.038
C-C,[CH2]OC(=O)C(O)S(C)(=O)=O + [CH]1CC1,4.390
C-H,[CH2]S(=O)(=O)C(O)C(=O)OCC1CC1 + [H] (hydrogen atom),4.569
C-H,CS(=O)(=O)[C](O)C(=O)OCC1CC1 + [H] (hydrogen atom),3.952
C-H,CS(=O)(=O)C(O)C(=O)O[CH]C1CC1 + [H] (hydrogen atom),4.267
C-H,CS(=O)(=O)C(O)C(=O)OC[C]1CC1 + [H] (hydrogen atom),4.690
C-H,CS(=O)(=O)C(O)C(=O)OCC1[CH]C1 + [H] (hydrogen atom),4.725

### O=C(OCCO)c1cccc(O)c1

bond,radicals formed,bond dissociation enthalpy (eV)
C-O,O=[C]c1cccc(O)c1 + [O]CCO,4.355
C-O,[O]C(=O)c1cccc(O)c1 + [CH2]CO,3.932
C-C,[CH2]OC(=O)c1cccc(O)c1 + [CH2]O,3.779
C-O,[CH2]COC(=O)c1cccc(O)c1 + [OH] (hydroxyl radical),4.155
C-C,O=[C]OCCO + Oc1c[c]ccc1,4.687
C-O,O=C(OCCO)c1c[c]ccc1 + [OH] (hydroxyl radical),4.855
C-H,O=C(O[CH]CO)c1cccc(O)c1 + [H] (hydrogen atom),4.298
C-H,O=C(OC[CH]O)c1cccc(O)c1 + [H] (hydrogen atom),3.957
O-H,[O]CCOC(=O)c1cccc(O)c1 + [H] (hydrogen atom),4.637
C-H,O=C(OCCO)c1[c]ccc(O)c1 + [H] (hydrogen atom),4.968
C-H,O=C(OCCO)c1c[c]cc(O)c1 + [H] (hydrogen atom),4.905
C-H,O=C(OCCO)c1cc[c]c(O)c1 + [H] (hydrogen atom),4.943
O-H,[O]c1cccc(C(=O)OCCO)c1 + [H] (hydrogen atom),3.874
C-H,O=C(OCCO)c1[c]c(O)ccc1 + [H] (hydrogen atom),4.973

### CSC1CCCCC1c1ccccc1

bond,radicals formed,bond dissociation enthalpy (eV)
C-S,[CH3] (methyl radical) + [S]C1CCCCC1c1ccccc1,3.207
C-S,C[S] + [CH]1CCCCC1c1ccccc1,3.158
C-C,CSC1[CH]CCCC1 + [c]1ccccc1 (phenyl radical),4.423
C-H,[CH2]SC1CCCCC1c1ccccc1 + [H] (hydrogen atom),4.075
C-H,CS[C]1CCCCC1c1ccccc1 + [H] (hydrogen atom),4.053
C-H,CSC1[CH]CCCC1c1ccccc1 + [H] (hydrogen atom),4.283
C-H,CSC1C[CH]CCC1c1ccccc1 + [H] (hydrogen atom),4.291
C-H,CSC1CC[CH]CC1c1ccccc1 + [H] (hydrogen atom),4.305
C-H,CSC1CCC[CH]C1c1ccccc1 + [H] (hydrogen atom),4.279
C-H,CSC1CCCC[C]1c1ccccc1 + [H] (hydrogen atom),3.811
C-H,CSC1CCCCC1c1[c]cccc1 + [H] (hydrogen atom),4.842
C-H,CSC1CCCCC1c1c[c]ccc1 + [H] (hydrogen atom),4.874
C-H,CSC1CCCCC1c1cc[c]cc1 + [H] (hydrogen atom),4.892

### C=CCCOCCC#N

bond,radicals formed,bond dissociation enthalpy (eV)
C-C,[CH]=C (vinyl radical) + [CH2]COCCC#N,4.385
C-C,[CH2]C=C (allyl radical) + [CH2]OCCC#N,3.161
C-O,[CH2]CC=C + N#CCC[O],3.776
C-O,C=CCC[O] + [CH2]CC#N,3.766
C-C,[CH2]OCCC=C + [CH2]C#N,3.476
C-C,[CH2]COCCC=C + [C]#N,5.259
C-H,[CH]=CCCOCCC#N + [H] (hydrogen atom),4.822
C-H,C=[C]CCOCCC#N + [H] (hydrogen atom),4.690
C-H,C=C[CH]COCCC#N + [H] (hydrogen atom),3.771
C-H,C=CC[CH]OCCC#N + [H] (hydrogen atom),4.163
C-H,C=CCCO[CH]CC#N + [H] (hydrogen atom),4.163
C-H,C=CCCOC[CH]C#N + [H] (hydrogen atom),4.087

### NCCc1cccc(CN)c1

bond,radicals formed,bond dissociation enthalpy (eV)
C-N,[NH2] (amino radical) + [CH2]Cc1cccc(CN)c1,3.764
C-C,[CH2]N + [CH2]c1cccc(CN)c1,3.076
C-C,[CH2]CN + NCc1c[c]ccc1,4.498
C-C,NCCc1c[c]ccc1 + [CH2]N,4.118
C-N,[CH2]c1cccc(CCN)c1 + [NH2] (amino radical),3.167
N-H,[NH]CCc1cccc(CN)c1 + [H] (hydrogen atom),4.349
C-H,N[CH]Cc1cccc(CN)c1 + [H] (hydrogen atom),3.990
C-H,NC[CH]c1cccc(CN)c1 + [H] (hydrogen atom),3.873
C-H,NCCc1[c]ccc(CN)c1 + [H] (hydrogen atom),4.887
C-H,NCCc1c[c]cc(CN)c1 + [H] (hydrogen atom),4.871
C-H,NCCc1cc[c]c(CN)c1 + [H] (hydrogen atom),4.886
C-H,N[CH]c1cccc(CCN)c1 + [H] (hydrogen atom),3.474
N-H,[NH]Cc1cccc(CCN)c1 + [H] (hydrogen atom),4.354
C-H,NCCc1[c]c(CN)ccc1 + [H] (hydrogen atom),4.881

### CC(=O)Oc1cccc(OCBr)c1

bond,radicals formed,bond dissociation enthalpy (eV)
C-C,[CH3] (methyl radical) + O=[C]Oc1cccc(OCBr)c1,4.061
C-O,C[C]=O (acetyl radical) + [O]c1cccc(OCBr)c1,3.299
C-O,CC([O])=O + BrCOc1c[c]ccc1,4.347
C-O,CC(=O)Oc1c[c]ccc1 + [O]CBr,4.362
C-O,CC(=O)Oc1cccc([O])c1 + [CH2]Br,2.894
C-Br,[CH2]Oc1cccc(OC(C)=O)c1 + [Br] (bromine atom),2.972
C-H,[CH2]C(=O)Oc1cccc(OCBr)c1 + [H] (hydrogen atom),4.272
C-H,CC(=O)Oc1[c]ccc(OCBr)c1 + [H] (hydrogen atom),5.017
C-H,CC(=O)Oc1c[c]cc(OCBr)c1 + [H] (hydrogen atom),4.912
C-H,CC(=O)Oc1cc[c]c(OCBr)c1 + [H] (hydrogen atom),4.946
C-H,CC(=O)Oc1cccc(O[CH]Br)c1 + [H] (hydrogen atom),4.243
C-H,CC(=O)Oc1[c]c(OCBr)ccc1 + [H] (hydrogen atom),4.899